**Electron affinities of radicals (computed, gas phase, 298.15 K, ±0.6 kcal/mol)**

radical: anion, electron affinity (kcal/mol)
- [CH2]S(=O)(=O)CNc1cccc(S(C)(=O)=O)c1: [CH2-]S(=O)(=O)CNc1cccc(S(C)(=O)=O)c1, 66.4
- CS(=O)(=O)[CH]Nc1cccc(S(C)(=O)=O)c1: CS(=O)(=O)[CH-]Nc1cccc(S(C)(=O)=O)c1, 50.3
- CS(=O)(=O)C[N]c1cccc(S(C)(=O)=O)c1: CS(=O)(=O)C[N-]c1cccc(S(C)(=O)=O)c1, 65.9
- [CH2]S(=O)(=O)c1cccc(NCS(C)(=O)=O)c1: [CH2-]S(=O)(=O)c1cccc(NCS(C)(=O)=O)c1, 59.9